## Computed enthalpies of isomers of C9H13NO (isolated molecules, 298.15 K, ±0.02 eV)

{"isomer": "C=CCC1=CCC[C@@H]1C(N)=O", "enthalpy_above_the_lowest_of_these_ev": 0.000}
{"isomer": "C#C[C@@H]1CCCC[C@H]1C(N)=O", "enthalpy_above_the_lowest_of_these_ev": 0.435}
{"isomer": "C=C/C=C(\\CC=C)C(=O)CN", "enthalpy_above_the_lowest_of_these_ev": 1.362}
{"isomer": "CC(C)c1cc(C2CC2)on1", "enthalpy_above_the_lowest_of_these_ev": 1.638}
{"isomer": "C#CCC(=O)N(C)CC(=C)C", "enthalpy_above_the_lowest_of_these_ev": 1.749}
{"isomer": "CC(=O)NCC#CCC1CC1", "enthalpy_above_the_lowest_of_these_ev": 1.774}